Geometry, calculated (gas phase, Å, at the energy minimum):

38
C15H17F2N3O
N 1.377 0.618 -0.730
H -0.202 -3.164 -0.305
H 1.973 -0.050 -0.267
H 2.234 5.551 0.929
C 0.321 0.083 -1.393
C 0.364 -1.427 -1.458
C -0.648 -2.240 -0.647
C -0.791 -2.135 -2.126
H -2.486 -0.091 -0.865
N 2.738 -2.473 -1.592
C 1.676 -2.015 -1.544
C 0.799 3.015 -0.824
C 2.563 2.195 0.610
H -3.401 -1.607 -0.846
H 3.587 3.655 1.787
H -1.577 -0.529 2.211
H -1.534 -1.458 -2.519
C -1.607 -1.635 0.375
C -0.909 -0.667 1.350
H 0.415 -1.938 2.260
C -2.810 -0.920 -0.242
C 2.805 3.483 1.061
H 3.157 1.368 0.979
H -0.559 -3.000 -2.727
H 0.463 5.121 -0.745
H -2.922 -2.459 1.907
F -1.196 -3.444 1.882
C -2.175 -2.792 1.186
C 1.054 4.302 -0.360
O -0.603 0.717 -1.871
N 0.442 -1.081 1.723
H 0.853 -0.374 2.317
H -3.449 -0.525 0.549
H -0.838 0.305 0.862
H 0.027 2.831 -1.552
C 2.048 4.546 0.579
C 1.558 1.954 -0.331
F -2.747 -3.720 0.379
SMILES: C[C@@](CN)(C(F)F)[C@H]1C[C@@]1(C#N)C(=O)Nc1ccccc1